Proton affinities, computed (isolated molecules, 298.15 K, ±1.8 kJ/mol):

CN(C)CC#CCCO

ion formed	atom	proton affinity (kJ/mol)
C[NH+](C)CC#CCCO	N	966

ONC1CCCC1

ion formed	atom	proton affinity (kJ/mol)
O[NH2+]C1CCCC1	N	889
[OH2+]NC1CCCC1	O	770

CCC=[O+][O-]

ion formed	atom	proton affinity (kJ/mol)
CCC=[OH+2][O-]	O	604

BrC1C=COC=C1

ion formed	atom	proton affinity (kJ/mol)
BrC1C=C[OH+]C=C1	O	708